# Geometry (calculated, gas phase, Å, at the energy minimum)

33
C13H16ClNOSi
C 1.2777 4.0421 0.6601
C -0.0588 4.1217 1.1126
C -0.4295 -3.4874 0.9180
C -0.8088 2.9799 1.0613
H -3.5809 -1.2098 -0.0890
C 1.1111 1.8236 0.1513
H 3.8007 0.8878 0.1185
C -0.3675 -0.5829 0.0071
H -1.8650 -3.6896 -2.0169
Si -1.3039 -2.2041 -0.1190
C -1.3266 -2.7471 -1.9050
H 0.5902 -3.6536 0.5676
C -0.2368 1.7825 0.5715
C -3.0466 -1.9555 0.5013
H -1.8392 2.9820 1.3919
H 3.4678 -0.2757 -1.1673
N 1.8532 2.9717 0.2017
H -0.9549 -4.4428 0.8753
H 1.4744 -1.3992 -0.7972
C -0.9554 0.5652 0.4909
Cl 2.2295 5.4894 0.7106
H -0.3764 -3.1780 1.9624
H -1.8141 -2.0025 -2.5349
H -3.0609 -1.6375 1.5448
C 1.7334 0.6466 -0.3452
H -0.3156 -2.8950 -2.2874
H 3.2363 2.5032 -1.3721
H -1.9884 0.5630 0.8192
O 3.4367 1.6491 -1.7709
H -0.4499 5.0587 1.4759
C 3.1802 0.6926 -0.7617
H -3.6044 -2.8909 0.4340
C 0.9924 -0.5075 -0.4094

Structure: C[Si](C)(C)c1cc(CO)c2nc(Cl)ccc2c1

38
C13H21NO2Si
O -2.0769 0.8167 -1.1889
H 0.6672 -2.6860 -2.3950
H -0.3304 0.1638 0.6035
H -1.5363 -1.7971 -0.4119
H -1.3465 -2.1307 1.3129
H -1.6523 2.4887 -2.3407
H 4.4979 0.3590 0.0017
Si 0.7460 -2.6298 0.0767
H -2.8252 0.5233 0.7096
H -3.6495 3.1307 -0.6287
H 1.1380 -4.7377 1.3238
H -1.3743 3.9538 -0.4791
C 1.3566 1.4794 0.5518
H 0.9069 3.1570 1.7797
H 2.2285 -3.2435 -1.7876
C -3.0690 1.0892 -0.1916
H 2.5934 -3.7349 1.2666
C -3.0090 2.5905 0.0677
C -1.5545 2.9027 -0.2346
N 2.8388 -0.8531 0.0611
C 1.5100 -3.7140 1.3880
C -1.1016 -2.4898 0.3115
H -0.2663 1.7066 -1.5528
H 3.2739 2.4656 0.4209
H 0.8067 3.4896 0.0535
H 1.2908 -3.3359 2.3872
H -4.0376 0.7603 -0.5642
C -1.3099 1.9912 -1.4274
C 0.7409 0.2364 0.4835
O -0.8132 2.5429 0.9210
C 3.4238 0.3437 0.1409
H -3.2756 2.8610 1.0856
H -1.5819 -3.4611 0.1822
C 1.5000 -0.9091 0.2305
H 0.8239 -4.3173 -1.7378
C 0.5793 2.7443 0.8236
C 1.1517 -3.2832 -1.6216
C 2.7359 1.5270 0.3784

Structure: C[Si](C)(C)c1cc(CO[C@@H]2CCOC2)ccn1

32
C13H17NSi
H -3.9164 -0.0236 2.2095
C 3.4549 -0.7847 -0.9593
C -2.5024 2.4720 0.6550
C 2.1265 -0.4139 -0.6379
H -0.2853 -1.1542 1.6746
N 1.9775 1.1064 -2.5422
H -3.5389 2.7541 0.8473
C 4.1449 -1.6784 -0.1779
H -3.1043 0.5802 -1.9382
H -4.4629 0.3449 -0.8388
H 4.0862 -2.9490 1.5698
H -2.2693 0.0354 2.8335
H -2.8014 -1.3437 1.8675
C 2.2434 -1.9191 1.2803
H 1.4660 1.9028 -2.8868
H -1.8971 2.8135 1.4953
H 2.9495 1.3408 -2.4225
C 1.5042 -1.0032 0.4922
H 1.7637 -2.3604 2.1444
H 3.9271 -0.3837 -1.8449
C 0.0811 0.8085 -1.0742
H -2.1714 3.0113 -0.2339
H -0.4634 1.5253 -1.6815
C -3.4160 0.0915 -1.0138
C -0.5621 0.2039 0.0379
C 1.3850 0.5292 -1.4132
H 5.1562 -1.9555 -0.4400
C 3.5356 -2.2471 0.9596
C 0.1603 -0.6799 0.8083
C -2.8768 -0.2612 1.9776
Si -2.3451 0.6238 0.4223
H -3.3495 -0.9857 -1.1704

Structure: C[Si](C)(C)c1cc(N)c2ccccc2c1

33
C12H18N2Si
C -4.0560 0.5975 -1.2864
C 3.1668 -1.2784 2.4553
C -1.9365 -1.5651 -1.7920
H -2.5507 -2.0352 -2.5618
H 5.3672 -1.5409 2.5307
H -4.7211 0.2653 -2.0852
C -1.8327 1.0841 -3.3357
N 1.3792 0.2997 2.2145
H -0.8921 -1.7700 -2.0341
H -1.9509 2.1648 -3.2541
H -2.1662 -2.0535 -0.8436
H 3.6940 -3.4199 2.6879
C 3.5396 -2.6533 1.9455
H -4.2121 1.6654 -1.1319
H 3.0654 -2.9865 1.0342
C 0.4727 0.9704 1.3751
H -0.2032 -0.7594 0.2937
H 2.2514 -0.6260 0.5808
H -4.3420 0.0787 -0.3706
C -0.2935 0.3131 0.4117
C 2.2099 -0.4980 1.6704
C -0.6219 2.9846 0.7033
C 4.5288 -1.5418 1.8527
C 0.2850 2.3395 1.5331
C -1.1913 1.0362 -0.3746
H -0.7969 0.8788 -3.6094
H 4.7262 -1.1201 0.8785
H -0.7741 4.0526 0.7987
H 0.8427 2.8813 2.2830
H 3.1064 -1.1357 3.5233
N -1.3492 2.3707 -0.2328
H -2.4730 0.7281 -4.1442
Si -2.2720 0.2729 -1.7159

Structure: C[Si](C)(C)c1cc(/N=C/C2CC2)ccn1

35
C13H15ClN2O2SSi
O -0.6956 -1.4498 2.7268
O 1.5873 1.2801 -3.3570
C 2.7190 -1.0036 0.6858
H -2.4280 -0.5328 4.6371
C -2.2377 0.9235 -0.5087
C -2.7823 -1.1363 3.8014
N -2.2271 -0.1370 1.6366
N -4.7566 1.3722 -0.1146
H -2.1484 1.8555 -2.4231
C 0.4440 1.4816 -3.0931
C 0.5025 0.3559 -0.8679
H -3.1879 0.1750 1.7194
H 4.4838 1.0899 -0.7996
C -1.5328 0.2331 0.4906
C 2.7116 -1.3398 -2.2893
C -0.1749 -0.0360 0.2890
H 2.1278 -1.9112 0.8138
C 3.4469 1.3960 -0.9528
H 3.7373 -1.6995 -2.1835
C -1.5886 1.3276 -1.6675
C -0.2384 1.0515 -1.8541
H -2.7102 -2.1762 4.1065
Si 2.3586 -0.1190 -0.9239
Cl -0.5538 2.3762 -4.2695
H 0.3414 -0.5690 1.0673
S -4.5032 -0.6475 3.5440
H 2.5615 -0.3726 1.5613
H 3.1823 2.0667 -0.1336
C -3.6310 1.1942 -0.3261
H 3.7710 -1.2971 0.6808
H 2.6001 -0.9162 -3.2833
C -1.7913 -0.9336 2.6623
H -4.8297 -1.6446 2.7139
H 3.3892 1.9485 -1.8864
H 2.0532 -2.2059 -2.2024

Structure: C[Si](C)(C)c1cc(NC(=O)CS)c(C#N)cc1C(=O)Cl

33
C10H15ClN6Si
C -2.0034 -1.5794 1.1404
C 1.4319 2.5733 0.0112
C -3.0940 0.9807 2.4467
H 3.5927 1.2688 -0.3117
N 2.1891 -1.8149 -3.3069
H -4.4525 0.1171 -0.4006
H 2.7259 -1.2396 0.9443
N 0.2476 3.1568 0.0698
N 2.9350 0.6986 0.1944
H -4.0787 0.5587 2.6526
C 2.9312 -1.0688 -2.5005
H 0.5739 -0.6147 0.6857
H 2.2623 3.2300 -0.2226
N -0.8384 2.4285 0.3493
C 3.1625 -0.7292 0.0871
H -2.9346 -2.1300 1.2835
C 0.5245 0.4521 0.5189
H -1.4966 -2.0045 0.2721
H -3.2000 2.0588 2.3257
C 2.6093 -1.3382 -1.1618
Si -2.3496 0.2432 0.9073
C -3.4548 0.5269 -0.5646
N 1.4515 -2.5023 -2.4502
C 1.6531 1.2030 0.2330
N 1.6499 -2.2632 -1.1650
H -1.3770 -1.7599 2.0156
H 0.7684 -3.1671 -2.7657
H -2.4599 0.8001 3.3154
H -3.0422 0.0654 -1.4627
H -3.5474 1.5972 -0.7502
H 4.2387 -0.8877 0.1293
C -0.7087 1.1106 0.5672
Cl 4.0904 0.0297 -3.0871

Structure: C[Si](C)(C)c1cc(NCc2n[nH]nc2Cl)cnn1